Calculated bonds broken and formed (gas phase, 298.15 K, bond dissociation enthalpies in kJ/mol, ±1.9 kJ/mol):

FCCSC1CC1 + C (methane) → CCCF + SC1CC1 (mercaptocyclopropane): ΔH 7 kJ/mol
  broken: C-S in FCCSC1CC1 297, C-H in C (methane) 438
  formed: C-C in CCCF 380, S-H in SC1CC1 (mercaptocyclopropane) 348